Computed conformers (gas phase, atoms numbered as in the SMILES, hydrogens last, ±0.004 eV)

**CC(=O)C/C=C/CCO**

conformer: shape | energy above the lowest (eV)
- 1: C1-C2-C4-C5 -168°; C2-C4-C5-C6 -96°; C5-C6-C7-C8 -93°; C6-C7-C8-O9 63°; C7-C8-O9-H21 -61°; hydrogen bond O9-H···O3 2.23 Å | 0.000
- 2: C1-C2-C4-C5 -170°; C2-C4-C5-C6 124°; C5-C6-C7-C8 -110°; C6-C7-C8-O9 64°; C7-C8-O9-H21 -47° | 0.079
- 3: C1-C2-C4-C5 -83°; C2-C4-C5-C6 113°; C5-C6-C7-C8 -108°; C6-C7-C8-O9 64°; C7-C8-O9-H21 -49° | 0.081
- 4: C1-C2-C4-C5 -72°; C2-C4-C5-C6 -105°; C5-C6-C7-C8 107°; C6-C7-C8-O9 -64°; C7-C8-O9-H21 52° | 0.102
- 5: C1-C2-C4-C5 85°; C2-C4-C5-C6 -113°; C5-C6-C7-C8 -119°; C6-C7-C8-O9 -61°; C7-C8-O9-H21 -180° | 0.113

**CC(=O)C/C=C/CO**

- 1: C1-C2-C4-C5 173°; C2-C4-C5-C6 -124°; C5-C6-C7-O8 -116°; C6-C7-O8-H18 56° | 0.000
- 2: C1-C2-C4-C5 -179°; C2-C4-C5-C6 127°; C5-C6-C7-O8 119°; C6-C7-O8-H18 -57° | 0.001
- 3: C1-C2-C4-C5 -88°; C2-C4-C5-C6 115°; C5-C6-C7-O8 -120°; C6-C7-O8-H18 56° | 0.015
- 4: C1-C2-C4-C5 91°; C2-C4-C5-C6 -115°; C5-C6-C7-O8 -121°; C6-C7-O8-H18 59° | 0.017
- 5: C1-C2-C4-C5 82°; C2-C4-C5-C6 -116°; C5-C6-C7-O8 -124°; C6-C7-O8-H18 -170° | 0.051

**CC(=O)C/C=C\CO**

- 1: C1-C2-C4-C5 150°; C2-C4-C5-C6 77°; C5-C6-C7-O8 -101°; C6-C7-O8-H18 59°; hydrogen bond O8-H···O3 2.03 Å | 0.000
- 2: C1-C2-C4-C5 96°; C2-C4-C5-C6 82°; C5-C6-C7-O8 1°; C6-C7-O8-H18 -62°; hydrogen bond O8-H···O3 1.90 Å | 0.001
- 3: C1-C2-C4-C5 -82°; C2-C4-C5-C6 105°; C5-C6-C7-O8 126°; C6-C7-O8-H18 -55° | 0.108
- 4: C1-C2-C4-C5 -75°; C2-C4-C5-C6 -80°; C5-C6-C7-O8 -130°; C6-C7-O8-H18 61° | 0.114